Geometry and vibrations, calculated (gas phase, Å, at the energy minimum)

C[C@@H]1C[C@@H](CO)Cc2[nH]cc(F)c21, C10H14FNO:

27
C[C@@H]1C[C@@H](CO)Cc2[nH]cc(F)c21 C10H14FNO
H 1.1971 0.2667 1.9343
H 3.2201 -0.2316 -1.1038
H -2.1606 0.0904 -2.4545
C -1.4062 0.4254 0.1556
H -1.4643 -1.0338 2.9907
C -0.7217 0.9364 -1.0734
C 0.7919 0.9599 -0.8154
H -1.0486 1.9629 -1.2599
H 0.9983 -1.1813 -0.7272
H 1.0340 1.8131 -0.1743
C 0.7133 -0.4549 1.2658
H -3.8105 -0.3385 2.3343
H 3.1601 0.5688 0.4780
H 4.2107 -1.5017 0.5706
F -3.7581 0.9616 -0.2205
H -0.7480 -0.9258 -2.1892
C -2.9337 -0.1632 1.7406
H 0.9290 -1.4482 1.6603
H -0.6171 0.5201 -3.2004
C 1.3067 -0.3126 -0.1387
C -1.0820 0.1054 -2.3051
C -0.7519 -0.2031 1.1890
O 3.2535 -1.5063 0.5363
C 2.8187 -0.3051 -0.0888
H 1.3142 1.1117 -1.7636
N -1.6718 -0.5515 2.1377
C -2.7733 0.4352 0.5218

Harmonic vibrations (cm^-1): 62, 91, 134, 152, 179, 195, 211, 247, 256, 316, 332, 376, 404, 414, 442, 481, 505, 570, 617, 629, 684, 704, 730, 793, 865, 878, 919, 933, 1010, 1021, 1047, 1070, 1088, 1108, 1120, 1130, 1146, 1189, 1220, 1237, 1243, 1256, 1289, 1302, 1318, 1346, 1354, 1369, 1390, 1409, 1414, 1456, 1460, 1482, 1495, 1501, 1509, 1524, 1538, 1581, 1652, 2991, 2999, 3012, 3030, 3032, 3034, 3046, 3065, 3084, 3107, 3119, 3289, 3692, 3862
Zero-point energy: 6.246 eV
Entropy at 298.15 K (vibrations below 60 cm^-1 counted as 60): 452.7 J/(mol K)
Rotational constants (GHz): 1.471, 0.527, 0.414

C[C@@H]1C[C@H](CO)Cc2[nH]cc(F)c21, C10H14FNO:

27
C[C@@H]1C[C@H](CO)Cc2[nH]cc(F)c21 C10H14FNO
H -2.8025 1.4639 -0.5523
H 0.0747 1.3114 -1.5038
H -1.1101 0.7588 1.2460
F 3.0173 -1.8280 1.4786
H 0.4827 0.0259 2.9758
C 1.2365 0.6275 2.4663
C 1.6153 -2.9568 -0.1098
C 1.0116 0.5889 0.9583
H 2.0524 -3.9335 -0.1929
C -0.9627 -0.5234 -1.1184
H -1.9125 -0.8271 -0.6635
N 0.5036 -2.5721 -0.8267
H -0.3227 2.2725 0.8155
H -3.0822 2.0321 -2.7928
C 1.0706 -0.8019 0.4016
C -1.9773 1.7683 -1.2065
C 0.1736 -1.2815 -0.5262
C 1.9686 -1.8715 0.6432
H -1.7863 2.8328 -1.0415
H 0.0157 -3.1522 -1.4816
C -0.3449 1.2015 0.5982
H 2.2164 0.2360 2.7310
O -2.3030 1.5222 -2.5688
H 1.7924 1.1932 0.4831
H -1.0496 -0.7072 -2.1895
H 1.1631 1.6512 2.8358
C -0.7409 0.9690 -0.8592

Harmonic vibrations (cm^-1): 61, 90, 132, 153, 184, 195, 229, 253, 265, 293, 323, 383, 401, 419, 436, 462, 530, 551, 604, 622, 669, 700, 728, 791, 879, 885, 932, 937, 1018, 1030, 1046, 1076, 1091, 1114, 1127, 1140, 1141, 1190, 1210, 1235, 1251, 1255, 1291, 1303, 1311, 1348, 1356, 1371, 1386, 1410, 1415, 1453, 1459, 1482, 1494, 1503, 1510, 1525, 1538, 1578, 1648, 2991, 2998, 3001, 3007, 3027, 3033, 3043, 3062, 3084, 3104, 3131, 3290, 3691, 3862
Zero-point energy: 6.245 eV
Entropy at 298.15 K (vibrations below 60 cm^-1 counted as 60): 452.8 J/(mol K)
Rotational constants (GHz): 1.439, 0.526, 0.401

C[C@@H]1C[C@@H](COc2ccccn2)C[C@@](/C=N\O)(C(N)=O)C1, C15H21N3O3:

42
C[C@@H]1C[C@@H](COc2ccccn2)C[C@@](/C=N\O)(C(N)=O)C1 C15H21N3O3
C 3.6516 -0.0405 -0.7751
H 1.0719 -1.8558 2.5465
O 2.2201 -2.9875 -1.5198
C -0.5003 2.1572 0.8330
O 4.1545 1.0539 -0.6069
C -3.5117 1.5310 -1.7411
N 1.4104 -2.0201 -2.1567
C 1.4418 -0.8779 -1.5882
C 0.1263 0.8015 0.5657
C 2.2041 -1.2365 0.8738
H -0.5028 0.2989 -0.1735
N 4.3432 -1.0919 -1.2707
C -5.1331 1.4894 0.0014
C -2.8101 1.8251 0.4026
O -1.8443 2.0475 1.3152
H 5.2987 -0.9351 -1.5331
H -5.6001 1.2305 -2.0993
H 2.1587 1.5032 0.7207
H -0.9761 -2.5468 1.4812
H 0.8170 -0.1661 -2.1190
H 2.0512 -3.7657 -2.0559
H -6.1528 1.3930 0.3466
H -0.7900 -0.1764 2.2602
C -4.8314 1.3991 -1.3608
C -4.1151 1.7049 0.9036
H -3.2282 1.4674 -2.7835
C 0.8505 -1.4051 1.5749
C 2.1825 -0.3318 -0.3824
N -2.5016 1.7395 -0.8785
H 2.6264 -2.2104 0.6411
C 0.2055 -0.0427 1.8328
C 1.5228 1.0018 -0.0108
H 0.0333 2.6709 1.6324
H 1.4937 1.6497 -0.8894
H -4.2865 1.7864 1.9660
H 3.9033 -1.9804 -1.4385
C -0.1043 -2.3549 0.8551
H 0.3803 -3.3075 0.6430
H 0.8011 0.5060 2.5705
H -0.4860 2.7711 -0.0664
H -0.4617 -1.9501 -0.0900
H 2.8874 -0.7450 1.5730

Harmonic vibrations (cm^-1): 20, 26, 35, 48, 78, 109, 123, 146, 172, 175, 191, 221, 238, 246, 271, 286, 312, 327, 346, 362, 373, 407, 419, 440, 456, 469, 502, 529, 537, 554, 598, 624, 630, 633, 670, 711, 750, 754, 794, 806, 820, 830, 874, 880, 882, 884, 903, 912, 955, 980, 981, 1005, 1005, 1019, 1024, 1032, 1055, 1060, 1071, 1117, 1121, 1125, 1137, 1149, 1160, 1180, 1200, 1239, 1267, 1288, 1291, 1304, 1320, 1324, 1336, 1348, 1354, 1356, 1362, 1377, 1382, 1393, 1398, 1411, 1421, 1425, 1469, 1481, 1487, 1489, 1499, 1509, 1512, 1518, 1620, 1641, 1649, 1701, 1756, 3006, 3020, 3032, 3039, 3042, 3048, 3062, 3075, 3092, 3110, 3119, 3125, 3128, 3146, 3178, 3193, 3216, 3221, 3562, 3716, 3837
Zero-point energy: 9.649 eV
Entropy at 298.15 K (vibrations below 60 cm^-1 counted as 60): 596.7 J/(mol K)
Rotational constants (GHz): 0.583, 0.166, 0.160

C[C@@H]1C[C@H](COc2ccccn2)C[C@@](/C=N/O)(C(N)=O)C1, C15H21N3O3:

42
C[C@@H]1C[C@H](COc2ccccn2)C[C@@](/C=N/O)(C(N)=O)C1 C15H21N3O3
H 0.1885 4.1219 0.4989
C 2.5446 -4.6829 -2.9467
H 1.5950 0.0132 -1.8141
O 0.8797 -1.8887 -1.4395
C -2.2882 -0.9024 2.6162
H 0.5593 2.0544 -0.8698
C -0.0414 0.0367 -0.3972
H -2.5569 -1.9141 2.3130
C -1.7756 -0.0955 1.4327
H 0.5212 -4.2462 -2.3296
C 1.5419 -3.9055 -2.4115
O -1.9193 2.2168 -1.5085
H -0.6112 1.2683 2.6128
C -0.9102 2.1773 0.7017
C 3.8424 -4.1675 -3.0214
H -1.5187 -0.9769 3.3871
H -3.1669 -0.4363 3.0628
N 3.0976 -2.1123 -2.0222
H -2.2584 1.7936 2.3681
H 1.1074 1.4812 0.7080
C -0.5646 -0.7624 0.7904
C -1.4133 1.3192 1.8702
C 0.2645 1.4773 0.0079
C -2.0362 2.4438 -0.3209
H -0.8149 -1.7750 0.4716
N -0.8019 3.9956 2.2920
H -2.5719 -0.0343 0.6819
H 5.0466 -2.4468 -2.5879
H 4.6552 -4.7447 -3.4348
H -0.5749 5.4945 3.3765
H 2.0045 -0.6455 -0.2292
H -3.8712 3.2838 -0.4339
H -0.8050 0.0557 -1.1768
N -3.1798 2.9524 0.2147
H 0.2290 -0.8509 1.5440
C 1.2133 -0.5764 -0.9795
C -0.4426 3.5325 1.1627
H -3.1627 3.3562 1.1339
C 4.0598 -2.8891 -2.5501
C 1.8810 -2.6203 -1.9613
O -0.2725 5.2786 2.4918
H 2.3269 -5.6794 -3.3042

Harmonic vibrations (cm^-1): 24, 31, 38, 43, 62, 86, 100, 130, 141, 147, 157, 200, 221, 229, 234, 278, 303, 309, 339, 366, 387, 399, 409, 417, 420, 445, 455, 487, 500, 532, 533, 569, 573, 626, 656, 694, 745, 748, 794, 794, 861, 866, 873, 878, 880, 912, 931, 966, 973, 980, 985, 1004, 1004, 1013, 1023, 1050, 1063, 1078, 1097, 1117, 1122, 1134, 1155, 1159, 1180, 1188, 1203, 1239, 1260, 1287, 1288, 1291, 1299, 1309, 1316, 1319, 1338, 1345, 1365, 1384, 1391, 1400, 1409, 1413, 1426, 1435, 1472, 1474, 1486, 1500, 1505, 1506, 1508, 1520, 1620, 1630, 1650, 1690, 1762, 2989, 3008, 3011, 3026, 3032, 3034, 3067, 3082, 3084, 3092, 3094, 3100, 3108, 3110, 3177, 3193, 3216, 3221, 3589, 3720, 3842
Zero-point energy: 9.605 eV
Entropy at 298.15 K (vibrations below 60 cm^-1 counted as 60): 617.2 J/(mol K)
Rotational constants (GHz): 0.639, 0.125, 0.119